**Conformers of CN(CC(C)(C)C)C(=O)CC(F)(F)F (calculated, gas phase, atoms numbered as in the SMILES, hydrogens last, machine-learned potential, ±0.1 kcal/mol)**

| conformer | shape | relative energy (kcal/mol) |
| --- | --- | --- |
| 1 | C1-N2-C3-C4 -93°; N2-C3-C4-C5 180°; C1-N2-C8-O9 -171°; N2-C8-C10-C11 92°; C8-C10-C11-F12 177° | 0.00 |
| 2 | C1-N2-C3-C4 -99°; N2-C3-C4-C5 -63°; C1-N2-C8-O9 -168°; N2-C8-C10-C11 -92°; C8-C10-C11-F12 63° | 0.58 |
| 3 | C1-N2-C3-C4 84°; N2-C3-C4-C5 62°; C1-N2-C8-O9 -5°; N2-C8-C10-C11 -92°; C8-C10-C11-F12 64° | 0.64 |
| 4 | C1-N2-C3-C4 -90°; N2-C3-C4-C5 -180°; C1-N2-C8-O9 -175°; N2-C8-C10-C11 174°; C8-C10-C11-F12 63° | 0.98 |
| 5 | C1-N2-C3-C4 83°; N2-C3-C4-C5 -60°; C1-N2-C8-O9 -6°; N2-C8-C10-C11 177°; C8-C10-C11-F12 63° | 1.47 |